Geometry and vibrations of CCO[C@H]1C[C@H](NP(C)C)[C@@H](C(=O)Oc2snnc2S)S1, C11H18N3O3PS3, computed (isolated molecules, Å, at the energy minimum)

39
CCO[C@H]1C[C@H](NP(C)C)[C@@H](C(=O)Oc2snnc2S)S1
O -1.778 1.568 -2.330
H 0.212 2.407 4.969
H 0.550 2.824 2.519
N -5.308 1.174 0.841
H 2.702 -0.072 -0.550
N -5.622 1.587 -0.345
H -0.815 1.362 3.989
O -1.903 0.961 -0.168
H 1.025 -3.042 -4.630
H 2.034 2.254 3.303
C 0.217 1.586 4.254
H 2.773 1.553 1.257
H 3.260 -2.657 -1.317
C 2.612 -3.029 -2.109
C 0.435 -2.672 -3.793
H 2.046 -3.884 -1.735
H 0.072 -2.319 -0.942
H -0.364 -2.043 -4.181
C 1.807 1.111 0.996
H -0.168 -0.517 0.335
S -3.394 0.348 2.540
H 0.683 0.969 -2.158
C -3.245 1.161 -0.139
S 1.005 2.288 -0.170
H -0.003 -3.523 -3.269
H -2.106 0.353 2.172
H 0.654 0.712 4.732
O 1.054 0.861 2.148
S -4.298 1.698 -1.363
C 1.010 1.975 3.032
H 3.243 -3.361 -2.935
C 1.923 -0.175 0.208
C -1.227 1.201 -1.331
H 2.166 -1.006 0.870
C -3.981 0.925 0.994
C 0.244 0.959 -1.163
N 0.422 -1.481 -1.384
C 0.563 -0.372 -0.459
P 1.503 -1.684 -2.689

Harmonic vibrations (cm^-1): 15, 23, 36, 43, 47, 55, 71, 74, 77, 118, 124, 132, 164, 190, 200, 203, 218, 222, 228, 238, 242, 252, 289, 302, 333, 350, 382, 400, 421, 431, 449, 483, 499, 535, 541, 581, 621, 653, 676, 689, 697, 722, 738, 771, 779, 808, 828, 830, 852, 876, 878, 908, 920, 938, 955, 967, 968, 992, 1037, 1073, 1100, 1125, 1151, 1162, 1189, 1208, 1217, 1236, 1253, 1260, 1282, 1296, 1312, 1315, 1317, 1320, 1331, 1355, 1370, 1384, 1409, 1439, 1442, 1462, 1463, 1473, 1480, 1480, 1495, 1508, 1531, 1537, 1806, 2699, 2999, 3018, 3025, 3040, 3046, 3052, 3054, 3094, 3106, 3107, 3112, 3117, 3123, 3132, 3138, 3138, 3546
Zero-point energy: 185.0 kcal/mol
Entropy at 298.15 K (vibrations below 60 cm^-1 counted as 60): 692.5 J/(mol K)
Rotational constants (GHz): 0.261, 0.162, 0.121